Vibrations, computed (gas phase, harmonic):

C[C@H](CS)CN(C)[C@H]1C[C@H](S)[C@H](Cl)[C@H]1C=O, C11H20ClNOS2

Vibrational wavenumbers, cm⁻¹: 26, 50, 68, 83, 106, 112, 121, 150, 162, 182, 200, 210, 217, 237, 247, 264, 268, 297, 318, 321, 355, 392, 398, 417, 467, 499, 518, 593, 651, 703, 723, 732, 786, 801, 862, 872, 887, 900, 911, 931, 950, 955, 970, 997, 1019, 1060, 1065, 1099, 1113, 1122, 1153, 1160, 1169, 1187, 1192, 1220, 1236, 1239, 1252, 1275, 1291, 1301, 1320, 1324, 1333, 1335, 1350, 1390, 1392, 1404, 1408, 1419, 1426, 1462, 1479, 1493, 1498, 1504, 1506, 1512, 1528, 1768, 2694, 2707, 2948, 2961, 2970, 3026, 3043, 3050, 3062, 3064, 3080, 3083, 3087, 3097, 3105, 3105, 3110, 3116, 3122, 3152
Zero-point energy: 786.5 kJ/mol
Entropy at 298.15 K (vibrations below 60 cm^-1 counted as 60): 578.4 J/(mol K)
Rotational constants (GHz): 0.552, 0.261, 0.212

C[C@H](CS)CN(C)[C@H]1C[C@H](S)[C@@H](Cl)[C@H]1C=O, C11H20ClNOS2

Vibrational wavenumbers, cm⁻¹: 29, 47, 52, 72, 83, 97, 104, 131, 146, 160, 184, 200, 208, 227, 235, 241, 258, 277, 309, 326, 330, 376, 417, 424, 431, 486, 507, 570, 578, 676, 733, 764, 796, 829, 857, 865, 887, 916, 941, 954, 958, 973, 986, 1016, 1020, 1073, 1100, 1116, 1127, 1134, 1136, 1150, 1177, 1187, 1204, 1226, 1254, 1264, 1270, 1279, 1289, 1300, 1308, 1319, 1332, 1353, 1357, 1367, 1381, 1391, 1416, 1431, 1436, 1460, 1472, 1494, 1497, 1506, 1508, 1514, 1516, 1777, 2696, 2702, 2909, 2915, 2944, 2947, 3029, 3039, 3049, 3064, 3084, 3091, 3099, 3103, 3106, 3113, 3116, 3118, 3132, 3148
Zero-point energy: 784.8 kJ/mol
Entropy at 298.15 K (vibrations below 60 cm^-1 counted as 60): 594.6 J/(mol K)
Rotational constants (GHz): 0.813, 0.162, 0.144